# Computed conformers (gas phase, atoms numbered as in the SMILES, hydrogens last, ±0.4 kJ/mol)

## C1CC[C@@]23SCO[C@H]2CC[C@@H]3C1

conformer  shape                                                       energy above the lowest (kJ/mol)
1          S5 on C4 axial; C8 on C4 equatorial; C10 on C11 equatorial  0.0
2          differs in other angles                                     6.8

## C1CC[C@@]23SCS[C@@H]2CNC[C@]3(CCC[C@@H]2CCNC2)C1

conformer  shape                                                                                                                                                                                                                                                                       energy above the lowest (kJ/mol)
1          C11-C12-C13-C14 -59°; C12-C13-C14-C15 -178°; C13-C14-C15-C16 -180°; C14-C15-C16-C17 -66°; S5 on C4 axial; C8 on C4 equatorial; C11 on C12 equatorial; C13 on C12 axial; C3 on C4 equatorial; S5 on C4 axial; S7 on C8 equatorial; C13 on C12 axial; C21 on C12 equatorial   0.0
2          C11-C12-C13-C14 -56°; C12-C13-C14-C15 -174°; C13-C14-C15-C16 -180°; C14-C15-C16-C17 -180°; S5 on C4 axial; C8 on C4 equatorial; C11 on C12 equatorial; C13 on C12 axial; C3 on C4 equatorial; S5 on C4 axial; S7 on C8 equatorial; C13 on C12 axial; C21 on C12 equatorial  0.3
3          C11-C12-C13-C14 -58°; C12-C13-C14-C15 98°; C13-C14-C15-C16 176°; C14-C15-C16-C17 179°; S5 on C4 axial; C8 on C4 equatorial; C11 on C12 equatorial; C13 on C12 axial; C3 on C4 equatorial; S5 on C4 axial; S7 on C8 equatorial; C13 on C12 axial; C21 on C12 equatorial      8.0
4          C11-C12-C13-C14 -81°; C12-C13-C14-C15 67°; C13-C14-C15-C16 166°; C14-C15-C16-C17 -66°; S5 on C4 axial; C8 on C4 equatorial; C11 on C12 equatorial; C13 on C12 axial; C3 on C4 equatorial; S5 on C4 axial; S7 on C8 equatorial; C13 on C12 axial; C21 on C12 equatorial      10.8
5          C11-C12-C13-C14 -38°; C12-C13-C14-C15 -64°; C13-C14-C15-C16 -60°; C14-C15-C16-C17 -63°; S5 on C4 axial; C8 on C4 equatorial; C11 on C12 equatorial; C13 on C12 axial; C3 on C4 equatorial; S5 on C4 axial; S7 on C8 equatorial; C13 on C12 axial; C21 on C12 equatorial     11.6

## C1CC[C@@H]2[C@@H](C1)[C@H]1CCC[C@H]21

conformer  shape                                      energy above the lowest (kJ/mol)
1          C11 on C4 equatorial; C7 on C5 equatorial  0.0
2          differs in other angles                    8.9

## C1CC[C@H]2[C@@H](C1)[C@@H]1CCC[C@@H]21

conformer  shape                    energy above the lowest (kJ/mol)
1          differs in other angles  0.0
2          differs in other angles  14.4

## C1CC[C@@H]2[C@@H](C1)[C@@H]1NCO[C@@H]21

conformer  shape                                      energy above the lowest (kJ/mol)
1          C11 on C4 equatorial; C7 on C5 equatorial  0.0
2          C11 on C4 equatorial; C7 on C5 equatorial  2.2
3          differs in other angles                    17.8
4          differs in other angles                    19.8

## C1CC[C@@H]2[C@@H](C1)[C@H]1NCO[C@@H]21

conformer  shape                                      energy above the lowest (kJ/mol)
1          C11 on C4 equatorial; C7 on C5 equatorial  0.0
2          differs in other angles                    6.7
3          differs in other angles                    15.6